Calculated conformers (isolated molecules, atoms numbered as in the SMILES, hydrogens last, ±0.004 eV):

CN(c1ccncc1)[C@@H]1C[C@@H]2CCCC[C@@]23CCCCC[C@H]13:

conformer: shape | relative energy (eV)
1: C1-N2-C3-C4 165°; C1-N2-C9-C10 39°; C10 on C11 axial; C17 on C16 axial; C22 on C16 equatorial | 0.000
2: C1-N2-C3-C4 169°; C1-N2-C9-C10 35°; C10 on C11 axial; C17 on C16 axial; C22 on C16 equatorial | 0.216

CN(c1ccncc1)[C@@H]1C[C@@H]2CCCC[C@]23CCCCC[C@@H]13:

1: C1-N2-C3-C4 -175°; C1-N2-C9-C10 68°; C10 on C11 equatorial; C17 on C16 axial; C22 on C16 equatorial | 0.000
2: C1-N2-C3-C4 16°; C1-N2-C9-C10 73°; C10 on C11 equatorial; C17 on C16 axial; C22 on C16 equatorial | 0.011
3: C1-N2-C3-C4 -7°; C1-N2-C9-C10 -124°; C10 on C11 equatorial; C17 on C16 axial; C22 on C16 equatorial | 0.092
4: C1-N2-C3-C4 172°; C1-N2-C9-C10 41°; C10 on C11 equatorial; C17 on C16 axial; C22 on C16 equatorial | 0.093
5: C1-N2-C3-C4 -174°; C1-N2-C9-C10 -120°; C10 on C11 equatorial; C17 on C16 axial; C22 on C16 equatorial | 0.118

CN(c1ccncc1)[C@@H]1C[C@@H]2CCCC[C@]23CCCCC[C@H]13:

1: C1-N2-C3-C4 -13°; C1-N2-C9-C10 36°; C10 on C11 equatorial; C17 on C16 axial; C22 on C16 equatorial | 0.000
2: C1-N2-C3-C4 13°; C1-N2-C9-C10 -137°; C10 on C11 equatorial; C17 on C16 axial; C22 on C16 equatorial | 0.201
3: C1-N2-C3-C4 173°; C1-N2-C9-C10 29°; C10 on C11 equatorial; C17 on C16 axial; C22 on C16 equatorial | 0.215